Calculated conformers (isolated molecules, atoms numbered as in the SMILES, hydrogens last, ±0.1 kcal/mol)

**CC(=O)C[C@@H](NOc1ccccc1)C(=O)O**

conformer	shape	energy above the lowest (kcal/mol)
1	C1-C2-C4-C5 -179°; C2-C4-C5-N6 61°; C4-C5-N6-O7 49°; C5-N6-O7-C8 143°; N6-O7-C8-C9 14°; hydrogen bond N6-H···O3 2.22 Å	0.00
2	C1-C2-C4-C5 159°; C2-C4-C5-N6 -64°; C4-C5-N6-O7 -77°; C5-N6-O7-C8 115°; N6-O7-C8-C9 -170°	0.49
3	C1-C2-C4-C5 -179°; C2-C4-C5-N6 63°; C4-C5-N6-O7 53°; C5-N6-O7-C8 134°; N6-O7-C8-C9 -4°; hydrogen bond N6-H···O3 2.23 Å	1.38
4	C1-C2-C4-C5 157°; C2-C4-C5-N6 172°; C4-C5-N6-O7 -73°; C5-N6-O7-C8 120°; N6-O7-C8-C9 -175°	1.66
5	C1-C2-C4-C5 -169°; C2-C4-C5-N6 -67°; C4-C5-N6-O7 -58°; C5-N6-O7-C8 -104°; N6-O7-C8-C9 -6°; hydrogen bond N6-H···O3 2.23 Å	1.71

**CO[P@@](C)(=O)OCc1ccncc1**

conformer	shape	energy above the lowest (kcal/mol)
1	C1-O2-P3-C4 -173°; O2-P3-O6-C7 -120°; P3-O6-C7-C8 82°; O6-C7-C8-C9 -101°	0.00
2	C1-O2-P3-C4 -173°; O2-P3-O6-C7 -152°; P3-O6-C7-C8 -74°; O6-C7-C8-C9 -78°	0.29
3	C1-O2-P3-C4 -95°; O2-P3-O6-C7 -76°; P3-O6-C7-C8 -110°; O6-C7-C8-C9 65°	1.42
4	C1-O2-P3-C4 -175°; O2-P3-O6-C7 -150°; P3-O6-C7-C8 153°; O6-C7-C8-C9 4°	1.55

**C=CC[C@@H](C=C)S/C=C/C(F)(F)F**

conformer	shape	energy above the lowest (kcal/mol)
1	C1-C2-C3-C4 119°; C2-C3-C4-C5 65°; C3-C4-C5-C6 -123°; C3-C4-S7-C8 178°; C4-S7-C8-C9 -172°	0.00
2	C1-C2-C3-C4 125°; C2-C3-C4-C5 178°; C3-C4-C5-C6 -123°; C3-C4-S7-C8 180°; C4-S7-C8-C9 177°	0.38
3	C1-C2-C3-C4 123°; C2-C3-C4-C5 173°; C3-C4-C5-C6 9°; C3-C4-S7-C8 -65°; C4-S7-C8-C9 158°	0.66
4	C1-C2-C3-C4 114°; C2-C3-C4-C5 67°; C3-C4-C5-C6 16°; C3-C4-S7-C8 -68°; C4-S7-C8-C9 161°	0.96
5	C1-C2-C3-C4 -5°; C2-C3-C4-C5 169°; C3-C4-C5-C6 -126°; C3-C4-S7-C8 180°; C4-S7-C8-C9 -169°	1.32

**CC(C)(C)[C@@H]1N(CC#N)[C@@H](CO)CC[C@@]1(S)C(C)(C)Cl**

conformer	shape	energy above the lowest (kcal/mol)
1	C1-C2-C5-N6 -149°; C5-N6-C7-C8 137°; N6-C10-C11-O12 -71°; C10-C11-O12-H36 168°; C14-C15-S16-H41 169°; C2 on C5 axial; C7 on N6 equatorial; C11 on C10 equatorial; S16 on C15 equatorial; C17 on C15 axial	0.00
2	C1-C2-C5-N6 51°; C5-N6-C7-C8 88°; N6-C10-C11-O12 -57°; C10-C11-O12-H36 -171°; C14-C15-S16-H41 52°	0.02
3	C1-C2-C5-N6 48°; C5-N6-C7-C8 -129°; N6-C10-C11-O12 -177°; C10-C11-O12-H36 71°; C14-C15-S16-H41 35°	0.22
4	C1-C2-C5-N6 176°; C5-N6-C7-C8 -65°; N6-C10-C11-O12 -172°; C10-C11-O12-H36 67°; C14-C15-S16-H41 34°	0.77
5	C1-C2-C5-N6 -62°; C5-N6-C7-C8 -49°; N6-C10-C11-O12 -50°; C10-C11-O12-H36 29°; C14-C15-S16-H41 171°; hydrogen bond O12-H···N6 2.22 Å	1.59